# Electron affinities of radicals (calculated, gas phase, 298.15 K, machine-learned potential, ±0.4 kcal/mol)

{"radical": "C=C[C](C=O)CO", "anion": "C=C[C-](C=O)CO", "electron_affinity_kcal_per_mol": 52.6}
{"radical": "C=CC(C=O)C[O]", "anion": "C=CC(C=O)C[O-]", "electron_affinity_kcal_per_mol": 56.7}